# Proton affinities of N#Cc1ccc(C2CC2)[nH]1 (computed, isolated molecules, 298.15 K, machine-learned potential, ±2 kJ/mol)

| ion formed | atom | proton affinity (kJ/mol) |
| --- | --- | --- |
| [NH+]#Cc1ccc(C2CC2)[nH]1 | N | 851 |